Computed vibrations (gas phase, harmonic)

**NC(=O)[C@H]1CCN(B(O)O)CN1, C5H12BN3O3**

Frequencies (harmonic, cm-1): 34, 60, 77, 133, 162, 199, 282, 296, 331, 365, 398, 406, 432, 457, 487, 506, 529, 556, 614, 644, 662, 738, 751, 838, 864, 931, 966, 980, 1012, 1025, 1038, 1073, 1098, 1112, 1157, 1174, 1217, 1254, 1284, 1305, 1332, 1352, 1376, 1386, 1398, 1410, 1427, 1479, 1484, 1502, 1517, 1546, 1601, 1769, 2929, 2982, 2995, 3046, 3086, 3110, 3149, 3497, 3583, 3730, 3891, 3916
Zero-point energy: 526.0 kJ/mol
Entropy at 298.15 K (vibrations below 60 cm^-1 counted as 60): 448.9 J/(mol K)
Rotational constants (GHz): 2.086, 0.487, 0.448

**NC(=O)[C@H]1CCN[C@@H](CC[C@@H](O)CO)CC1, C11H22N2O3**

Frequencies (harmonic, cm-1): 38, 49, 69, 93, 108, 147, 161, 180, 198, 244, 275, 286, 318, 326, 355, 363, 401, 415, 439, 462, 473, 489, 514, 545, 562, 590, 617, 655, 741, 768, 794, 812, 837, 868, 887, 891, 906, 934, 960, 978, 997, 1005, 1057, 1065, 1077, 1084, 1100, 1115, 1121, 1135, 1141, 1174, 1184, 1206, 1230, 1244, 1251, 1255, 1273, 1287, 1313, 1326, 1343, 1356, 1366, 1372, 1377, 1388, 1389, 1399, 1402, 1409, 1416, 1424, 1446, 1476, 1479, 1490, 1507, 1508, 1510, 1515, 1528, 1556, 1646, 1740, 2961, 2977, 2991, 2999, 3012, 3028, 3044, 3050, 3060, 3066, 3069, 3074, 3075, 3087, 3101, 3114, 3142, 3269, 3480, 3575, 3705, 3806
Zero-point energy: 897.9 kJ/mol
Entropy at 298.15 K (vibrations below 60 cm^-1 counted as 60): 525.6 J/(mol K)
Rotational constants (GHz): 0.734, 0.375, 0.293

**NC(=O)[C@H]1CCN[C@](O)(/C=N\COc2ccc(Cl)c3nnoc23)C1, C14H16ClN5O4**

Frequencies (harmonic, cm-1): 18, 27, 37, 42, 68, 91, 99, 126, 173, 189, 197, 210, 218, 223, 250, 259, 282, 308, 335, 349, 369, 393, 426, 436, 480, 508, 513, 518, 524, 534, 568, 572, 581, 585, 588, 613, 632, 659, 663, 684, 722, 730, 737, 761, 771, 815, 833, 838, 879, 888, 899, 950, 952, 962, 976, 986, 993, 1005, 1035, 1059, 1078, 1109, 1112, 1116, 1144, 1160, 1168, 1181, 1232, 1253, 1259, 1280, 1290, 1296, 1339, 1343, 1348, 1355, 1362, 1379, 1391, 1402, 1415, 1417, 1427, 1450, 1477, 1481, 1489, 1492, 1497, 1502, 1542, 1644, 1654, 1656, 1748, 1752, 3029, 3034, 3048, 3054, 3080, 3086, 3091, 3099, 3110, 3134, 3201, 3219, 3504, 3535, 3667, 3679
Zero-point energy: 813.1 kJ/mol
Entropy at 298.15 K (vibrations below 60 cm^-1 counted as 60): 620.3 J/(mol K)
Rotational constants (GHz): 0.370, 0.143, 0.126